Computed proton affinities (isolated molecules, 298.15 K, ±0.5 kcal/mol)

**CS(=O)(=O)C1CCN(C2CC2)C1**

ion formed                    atom  proton affinity (kcal/mol)
CS(=O)(=O)C1CC[NH+](C2CC2)C1  N     230.9

**CS(=O)(=O)C1CCN(CN)C1**

ion formed                  atom  proton affinity (kcal/mol)
CS(=O)(=O)C1CC[NH+](CN)C1   N     233.2
CS(=O)(=O)C1CCN(C[NH3+])C1  N     232.3

**CS(=O)(=O)C1CCN(CO)C1**

ion formed                 atom  proton affinity (kcal/mol)
CS(=O)(=O)C1CC[NH+](CO)C1  N     228.2

**CS(=O)(=O)C1CCN(Cl)C1**

ion formed                 atom  proton affinity (kcal/mol)
CS(=O)(=O)C1CC[NH+](Cl)C1  N     214.0